# Computed conformers of C[Si](C)(C)C[C@](O)(F)C#N (isolated molecules, atoms numbered as in the SMILES, hydrogens last, from a machine-learned potential, ±0.1 kcal/mol)

| conformer | shape | energy above the lowest (kcal/mol) |
| --- | --- | --- |
| 1 | C1-Si2-C5-C6 55°; Si2-C5-C6-O7 -62°; C5-C6-O7-H22 -180° | 0.00 |
| 2 | C1-Si2-C5-C6 -179°; Si2-C5-C6-O7 61°; C5-C6-O7-H22 173° | 0.08 |
| 3 | C1-Si2-C5-C6 165°; Si2-C5-C6-O7 164°; C5-C6-O7-H22 175° | 0.10 |
| 4 | C1-Si2-C5-C6 65°; Si2-C5-C6-O7 177°; C5-C6-O7-H22 -40° | 1.80 |